One bond to hydrogen stretched or pressed, calculated positions (Å) and forces (eV/Å, ±0.009). Atoms in the order of the SMILES, hydrogens last

| molecule | bond | relaxed length (Å) | length (Å) | force on H, away from its neighbour (eV/Å) | energy above the relaxed shape (eV) |
| --- | --- | --- | --- | --- | --- |
| N[C@H](Cc1ccc(F)cc1)c1ccccc1 | C3–H21 | 1.091 | 1.200 | -2.613 | 0.158 |
| NCCOCO | C5–H13 | 1.099 | 1.428 | -4.002 | 0.909 |
| CC(C)[C@H]1C[C@@H]1/C=C/CC#N | C5–H20 | 1.081 | 1.406 | -4.679 | 1.031 |
| CN(/C=C/S(C)(=O)=O)CF | C9–H19 | 1.086 | 0.999 | 3.826 | 0.154 |
| C=C[C@H](C#N)CCN | N8–H17 | 1.011 | 0.930 | 4.578 | 0.167 |
| CC/C(=N/Cc1ccco1)OC | C2–H17 | 1.093 | 1.312 | -3.828 | 0.517 |

# N[C@H](Cc1ccc(F)cc1)c1ccccc1

30
positions, forces
N 1.572 -0.747 -0.327 0.008 -0.002 -0.028
C 0.260 -0.183 -0.630 -0.024 -0.129 0.125
C -0.453 0.148 0.691 -0.190 -1.954 1.163
C 0.283 1.184 1.494 0.012 -0.123 0.079
C 1.156 0.815 2.518 0.005 -0.004 0.003
C 1.875 1.768 3.232 0.012 0.014 0.002
C 1.707 3.100 2.905 -0.015 0.001 -0.009
F 2.395 4.031 3.589 0.006 0.004 0.008
C 0.849 3.510 1.900 0.023 -0.047 0.012
C 0.142 2.541 1.199 -0.036 0.027 -0.042
C -0.560 -1.165 -1.431 0.001 -0.011 -0.013
C -1.394 -0.711 -2.451 0.003 0.017 0.000
C -2.190 -1.600 -3.167 0.005 -0.030 0.008
C -2.156 -2.957 -2.869 -0.003 0.025 -0.003
C -1.324 -3.419 -1.853 -0.005 0.001 -0.009
C -0.532 -2.529 -1.138 0.025 0.027 0.007
H 2.131 -0.070 0.178 -0.001 0.004 0.001
H 2.064 -0.962 -1.185 0.002 0.005 0.002
H 0.325 0.748 -1.210 -0.013 0.023 0.013
H -1.458 0.503 0.456 -0.007 -0.083 0.053
H -0.558 -0.870 1.318 0.216 2.216 -1.367
H 1.275 -0.233 2.760 -0.009 0.012 -0.005
H 2.551 1.492 4.028 -0.007 0.003 -0.006
H 0.742 4.562 1.682 -0.006 0.026 -0.006
H -0.538 2.847 0.414 0.013 -0.005 0.016
H -1.415 0.345 -2.691 -0.001 -0.016 0.002
H -2.828 -1.234 -3.959 -0.001 0.002 0.000
H -2.768 -3.652 -3.426 -0.009 -0.004 -0.004
H -1.291 -4.474 -1.619 -0.002 -0.002 0.000
H 0.125 -2.883 -0.355 -0.003 0.001 0.000

# NCCOCO

15
positions, forces
N -1.414 -0.718 -0.064 0.035 -0.038 -0.019
C -0.943 0.405 -0.882 -0.018 0.006 0.019
C 0.165 1.182 -0.189 -0.080 0.103 -0.079
O 1.432 0.563 -0.209 -0.146 -0.250 0.680
C 1.632 -0.449 0.752 -1.519 0.705 2.239
O 1.169 -1.699 0.366 0.107 0.569 0.392
H -1.911 -0.374 0.747 0.009 0.004 0.027
H -2.069 -1.285 -0.585 -0.008 0.001 -0.011
H -1.746 1.109 -1.124 0.014 -0.002 -0.003
H -0.551 0.007 -1.816 0.001 -0.011 -0.024
H 0.293 2.133 -0.704 0.006 -0.011 -0.026
H -0.131 1.401 0.846 0.064 -0.041 -0.008
H 1.028 -0.030 1.976 1.734 -1.134 -3.425
H 2.707 -0.532 0.875 -0.106 0.078 0.284
H 0.201 -1.619 0.294 -0.093 0.021 -0.047

# CC(C)[C@H]1C[C@@H]1/C=C/CC#N

26
positions, forces
C 0.030 3.490 0.039 -0.027 -0.013 0.007
C 0.595 2.100 -0.232 0.056 0.022 0.024
C 1.774 1.796 0.684 0.012 -0.008 0.009
C -0.479 1.052 -0.081 -0.009 0.154 -0.211
C -1.401 0.749 -1.218 0.787 1.999 -3.414
C -0.344 -0.258 -0.816 0.032 0.024 -0.177
C -0.755 -1.504 -0.154 -0.033 0.018 -0.027
C -0.129 -2.673 -0.284 0.024 -0.029 -0.017
C -0.582 -3.928 0.407 -0.012 0.020 0.025
C 0.455 -4.475 1.288 -0.007 0.005 -0.009
N 1.284 -4.899 1.973 0.010 -0.004 0.008
H -0.335 3.556 1.066 0.001 0.002 0.003
H 0.793 4.257 -0.094 0.001 -0.010 -0.006
H -0.803 3.713 -0.629 0.010 -0.008 0.002
H 0.942 2.066 -1.270 -0.019 -0.018 0.005
H 2.563 2.539 0.568 -0.008 -0.005 -0.003
H 2.193 0.813 0.471 0.002 0.002 0.004
H 1.456 1.806 1.728 0.000 0.007 0.004
H -0.908 0.983 0.914 -0.043 0.035 -0.011
H -1.199 1.446 -2.422 -0.730 -2.307 4.005
H -2.430 0.498 -1.002 -0.039 0.126 -0.242
H 0.513 -0.341 -1.474 0.004 0.004 0.026
H -1.629 -1.442 0.489 -0.018 0.001 0.016
H 0.752 -2.753 -0.911 -0.003 -0.003 -0.001
H -1.473 -3.730 1.004 0.012 -0.008 -0.005
H -0.838 -4.702 -0.317 -0.004 -0.008 -0.015

# CN(/C=C/S(C)(=O)=O)CF

20
positions, forces
C 0.318 2.379 -0.170 -0.020 -0.030 0.005
N -0.554 1.393 -0.777 0.063 0.109 0.032
C -0.588 0.130 -0.262 -0.002 0.002 0.001
C 0.021 -0.283 0.863 -0.005 0.011 0.004
S -0.298 -1.893 1.428 -0.012 -0.011 -0.031
C 1.228 -2.750 1.182 0.000 -0.017 -0.008
O -1.273 -2.493 0.559 0.016 0.004 0.012
O -0.528 -1.837 2.842 0.001 0.000 0.014
C -0.963 1.589 -2.112 2.628 2.368 0.901
F 0.084 1.368 -3.008 0.077 0.003 -0.052
H 0.167 3.334 -0.666 -0.002 0.000 0.003
H 1.368 2.096 -0.264 0.014 -0.002 0.002
H 0.073 2.487 0.885 -0.002 0.003 0.001
H -1.200 -0.578 -0.807 -0.009 -0.015 -0.004
H 0.641 0.330 1.499 -0.006 -0.008 -0.010
H 2.006 -2.255 1.756 0.004 -0.001 0.000
H 1.071 -3.761 1.554 0.001 0.020 0.000
H 1.463 -2.761 0.122 -0.005 -0.003 0.008
H -1.691 0.945 -2.342 -2.775 -2.476 -0.898
H -1.281 2.618 -2.261 0.033 0.040 0.019

# C=C[C@H](C#N)CCN

18
positions, forces
C 2.787 0.422 1.005 -0.006 -0.001 -0.006
C 1.948 -0.263 0.233 -0.009 0.011 0.002
C 0.567 0.178 -0.175 0.002 -0.010 -0.003
C 0.254 1.520 0.323 -0.018 0.069 0.032
N -0.019 2.570 0.727 0.013 -0.057 -0.027
C -0.498 -0.829 0.288 -0.013 -0.007 0.061
C -1.910 -0.446 -0.128 0.104 -0.026 -0.027
N -1.995 -0.282 -1.581 4.124 0.706 1.398
H 2.531 1.397 1.397 -0.001 -0.004 0.002
H 3.756 0.017 1.257 0.007 0.002 0.002
H 2.230 -1.237 -0.147 0.006 -0.009 -0.004
H 0.524 0.223 -1.266 0.004 -0.002 -0.008
H -0.243 -1.793 -0.152 0.001 0.003 -0.002
H -0.443 -0.925 1.374 0.003 -0.001 -0.018
H -2.580 -1.254 0.162 -0.011 0.001 -0.010
H -2.222 0.446 0.422 -0.004 0.014 0.000
H -2.874 -0.392 -1.865 -4.303 -0.654 -1.425
H -1.735 0.659 -1.847 0.100 -0.037 0.033

# CC/C(=N/Cc1ccco1)OC

25
positions, forces
C -0.806 1.988 1.958 -0.111 0.179 -0.128
C -1.834 1.436 0.985 -1.156 2.396 -1.701
C -1.256 0.419 0.044 -0.181 0.184 -0.143
N -0.026 0.126 0.066 0.056 0.020 0.025
C 0.435 -0.864 -0.891 0.029 -0.001 0.014
C 1.890 -1.101 -0.686 -0.021 -0.008 -0.010
C 2.808 -0.582 0.165 -0.013 0.032 0.030
C 4.050 -1.229 -0.146 -0.011 -0.013 -0.006
C 3.785 -2.087 -1.158 0.001 0.004 -0.019
O 2.467 -2.024 -1.504 -0.010 0.000 0.004
O -2.083 -0.180 -0.859 -0.024 0.008 0.024
C -3.478 0.090 -0.821 -0.011 -0.002 -0.059
H -1.271 2.721 2.615 0.006 -0.015 -0.006
H -0.384 1.190 2.562 -0.019 -0.047 -0.013
H 0.013 2.461 1.423 0.009 -0.004 0.006
H -2.664 0.983 1.531 -0.099 0.165 -0.118
H -2.357 2.409 0.277 1.518 -2.852 2.054
H -0.113 -1.804 -0.780 -0.002 -0.010 0.000
H 0.258 -0.528 -1.917 -0.010 0.005 0.007
H 2.610 0.165 0.912 0.009 -0.015 -0.015
H 5.006 -1.075 0.320 0.024 0.005 0.014
H 4.384 -2.778 -1.720 -0.002 -0.003 0.002
H -3.924 -0.251 0.111 -0.002 -0.003 0.017
H -3.906 -0.471 -1.647 0.010 -0.008 0.013
H -3.688 1.149 -0.962 0.011 -0.018 0.007